Computed bond dissociation enthalpies of C=COCC1CC1 (isolated molecules, 298.15 K, ±0.4 kcal/mol):

| bond | radicals formed | bond dissociation enthalpy (kcal/mol) |
| --- | --- | --- |
| C-O | C=C[O] + [CH2]C1CC1 | 63.4 |
| C-H | C=CO[CH]C1CC1 + [H] | 95.3 |
| C-C | [CH2]OC=C + [CH]1CC1 | 97.8 |
| C-O | [CH]=C + [O]CC1CC1 | 100.6 |
| C-H | C=COC[C]1CC1 + [H] | 107.7 |
| C-H | C=COCC1[CH]C1 + [H] | 109.1 |
| C-H | C=[C]OCC1CC1 + [H] | 109.6 |
| C-H | [CH]=COCC1CC1 + [H] | 112.8 |